# Conformers (computed, gas phase, atoms numbered as in the SMILES, hydrogens last, from a machine-learned potential, ±0.1 kcal/mol)

## CCc1nncc(Nc2cccc(/C=C\O)c2)c1OC(F)(F)F

conformer	shape	relative energy (kcal/mol)
1	C1-C2-C3-N4 44°; C6-C7-N8-C9 15°; C7-N8-C9-C10 -150°; C12-C13-C14-C15 167°; C14-C15-O16-H36 -176°	0.00
2	C1-C2-C3-N4 -64°; C6-C7-N8-C9 -8°; C7-N8-C9-C10 139°; C12-C13-C14-C15 -40°; C14-C15-O16-H36 -6°	0.05
3	C1-C2-C3-N4 -94°; C6-C7-N8-C9 12°; C7-N8-C9-C10 -142°; C12-C13-C14-C15 -40°; C14-C15-O16-H36 -5°	0.08
4	C1-C2-C3-N4 -65°; C6-C7-N8-C9 10°; C7-N8-C9-C10 41°; C12-C13-C14-C15 179°; C14-C15-O16-H36 180°	0.15
5	C1-C2-C3-N4 -65°; C6-C7-N8-C9 -10°; C7-N8-C9-C10 139°; C12-C13-C14-C15 138°; C14-C15-O16-H36 -6°	0.38

## Nc1cn[nH]c1N(c1cccnc1)[C@H](Br)/N=C\C1CCCCCC1

conformer	shape	relative energy (kcal/mol)
1	H25-N1-C2-C3 -144°; N5-C6-N7-C8 -125°; C6-N7-C8-C9 35°; C6-N7-C14-Br15 73°; N7-C14-N16-C17 -163°	0.00
2	H25-N1-C2-C3 154°; N5-C6-N7-C8 -59°; C6-N7-C8-C9 145°; C6-N7-C14-Br15 -82°; N7-C14-N16-C17 -161°	1.67
3	H25-N1-C2-C3 157°; N5-C6-N7-C8 -63°; C6-N7-C8-C9 -31°; C6-N7-C14-Br15 -84°; N7-C14-N16-C17 -161°	2.14
4	H25-N1-C2-C3 -108°; N5-C6-N7-C8 29°; C6-N7-C8-C9 56°; C6-N7-C14-Br15 -76°; N7-C14-N16-C17 -161°	2.75
5	H25-N1-C2-C3 143°; N5-C6-N7-C8 106°; C6-N7-C8-C9 143°; C6-N7-C14-Br15 57°; N7-C14-N16-C17 -158°; hydrogen bond N1-H···N16 2.28 Å	3.91

## O=C(Nc1cccc2ccncc12)[C@]12CCCCO[C@H]1OCCC2

conformer	shape	relative energy (kcal/mol)
1	O1-C2-N3-C4 4°; C2-N3-C4-C5 -12°; O1-C2-C14-C15 -83°; hydrogen bond N3-H···O19 1.97 Å	0.00
2	O1-C2-N3-C4 -2°; C2-N3-C4-C5 -2°; O1-C2-C14-C15 -12°; hydrogen bond N3-H···O21 2.13 Å	0.18
3	O1-C2-N3-C4 1°; C2-N3-C4-C5 -7°; O1-C2-C14-C15 -12°; hydrogen bond N3-H···O21 2.12 Å	0.18
4	O1-C2-N3-C4 0°; C2-N3-C4-C5 0°; O1-C2-C14-C15 73°; C2 on C14 axial; C15 on C14 equatorial; O19 on C20 axial	0.34